Binding of pairs of molecules (computed, gas phase, best geometry found, against the relaxed molecules far apart, ±0.4 kJ/mol):

pair: energy gained on contact (kJ/mol); closest contact
- CC(=O)[C@@H](F)Cl with Clc1ccccc1 (chlorobenzene): 21; H···C 2.88 Å
- CSCF with CN (methylamine): 17; H···N 2.54 Å
- CC(=S)C(C)C with CC#N (acetonitrile): 21; H···N 2.66 Å
- C/N=N/CCCl with Cc1ccccc1 (toluene): 22; H···H 2.58 Å
- C#C[C@@H](C)CO with O=c1cc[nH]c(=O)[nH]1 (uracil): 50; H···O 1.88 Å
- C=C(O)CC=O with c1cc[nH]c1 (pyrrole): 35; O···H 2.05 Å